# Vibrations, computed (gas phase, harmonic)

## C[Si](C)(C)[C@@H]1C[C@@H]2CCNC[C@@H]2N[C@@H]1CCc1nccnn1, C16H29N5Si

Harmonic vibrations (cm^-1): 11, 40, 51, 64, 76, 88, 111, 115, 121, 156, 160, 170, 184, 200, 204, 216, 222, 236, 262, 273, 280, 325, 341, 348, 375, 387, 411, 427, 460, 488, 524, 525, 558, 585, 612, 648, 658, 669, 684, 690, 698, 703, 766, 771, 786, 795, 812, 825, 851, 862, 865, 866, 874, 892, 896, 911, 922, 936, 963, 976, 995, 1008, 1022, 1028, 1038, 1054, 1072, 1084, 1095, 1099, 1108, 1117, 1144, 1155, 1168, 1179, 1203, 1212, 1221, 1240, 1243, 1265, 1286, 1290, 1293, 1299, 1303, 1307, 1323, 1339, 1342, 1346, 1353, 1360, 1372, 1378, 1394, 1410, 1416, 1421, 1428, 1455, 1457, 1462, 1463, 1466, 1471, 1473, 1479, 1481, 1483, 1489, 1494, 1494, 1498, 1511, 1571, 1601, 2932, 2943, 2959, 2969, 2994, 3008, 3023, 3023, 3024, 3026, 3042, 3043, 3051, 3055, 3080, 3091, 3094, 3100, 3101, 3103, 3113, 3116, 3117, 3122, 3130, 3170, 3202, 3490, 3539
Zero-point energy: 12.110 eV
Entropy at 298.15 K (vibrations below 60 cm^-1 counted as 60): 652.5 J/(mol K)
Rotational constants (GHz): 0.369, 0.227, 0.177

## C[Si](C)(C)[C@@H]1C[C@@H]2CCNC[C@H]2N[C@@H]1CCc1nccnn1, C16H29N5Si

Harmonic vibrations (cm^-1): 24, 33, 44, 52, 66, 70, 94, 112, 139, 154, 158, 167, 172, 179, 187, 200, 216, 233, 245, 250, 307, 324, 344, 352, 371, 382, 388, 440, 461, 472, 504, 525, 557, 586, 602, 628, 641, 659, 679, 697, 699, 725, 765, 768, 782, 796, 800, 821, 828, 836, 860, 863, 877, 884, 888, 931, 939, 947, 953, 972, 1003, 1007, 1012, 1024, 1060, 1061, 1072, 1086, 1100, 1106, 1119, 1131, 1136, 1148, 1175, 1181, 1185, 1216, 1222, 1229, 1253, 1266, 1286, 1288, 1295, 1295, 1300, 1311, 1323, 1328, 1341, 1354, 1359, 1369, 1373, 1375, 1392, 1397, 1402, 1411, 1415, 1452, 1458, 1461, 1462, 1471, 1472, 1478, 1479, 1485, 1489, 1494, 1495, 1498, 1499, 1509, 1575, 1598, 2878, 2985, 2994, 3004, 3010, 3018, 3020, 3025, 3025, 3027, 3029, 3046, 3052, 3059, 3063, 3078, 3087, 3096, 3102, 3103, 3105, 3107, 3109, 3118, 3120, 3176, 3208, 3494, 3506
Zero-point energy: 12.093 eV
Entropy at 298.15 K (vibrations below 60 cm^-1 counted as 60): 663.7 J/(mol K)
Rotational constants (GHz): 0.292, 0.207, 0.136

## C[Si](C)(C)[C@@H]1C[C@@H]2CCNC[C@H]2N[C@H]1CCc1nccnn1, C16H29N5Si

Harmonic vibrations (cm^-1): 30, 36, 52, 61, 68, 77, 105, 125, 144, 160, 170, 182, 188, 193, 202, 217, 226, 233, 250, 267, 288, 306, 343, 362, 366, 376, 385, 430, 440, 472, 498, 513, 530, 581, 615, 632, 648, 652, 677, 694, 697, 730, 767, 778, 788, 797, 800, 807, 834, 851, 857, 862, 870, 883, 898, 922, 935, 938, 965, 988, 997, 1005, 1019, 1023, 1049, 1070, 1074, 1101, 1102, 1112, 1116, 1127, 1139, 1160, 1166, 1177, 1193, 1213, 1224, 1240, 1258, 1266, 1286, 1288, 1295, 1303, 1305, 1314, 1321, 1332, 1345, 1356, 1363, 1373, 1381, 1385, 1386, 1394, 1404, 1414, 1425, 1456, 1459, 1461, 1461, 1469, 1471, 1476, 1479, 1482, 1488, 1490, 1493, 1498, 1499, 1508, 1573, 1600, 2875, 2907, 2981, 3000, 3009, 3015, 3020, 3023, 3025, 3026, 3027, 3032, 3061, 3062, 3067, 3069, 3081, 3089, 3101, 3104, 3106, 3107, 3114, 3119, 3138, 3171, 3203, 3477, 3505
Zero-point energy: 12.097 eV
Entropy at 298.15 K (vibrations below 60 cm^-1 counted as 60): 655.6 J/(mol K)
Rotational constants (GHz): 0.315, 0.233, 0.160

## C[Si](C)(C)[C@@H]1C[C@H]2CCNC[C@@H]2N[C@@H]1CCc1nccnn1, C16H29N5Si

Harmonic vibrations (cm^-1): 24, 32, 47, 53, 58, 81, 96, 121, 139, 146, 158, 168, 181, 187, 206, 217, 224, 236, 245, 254, 305, 325, 341, 368, 374, 377, 388, 423, 437, 490, 511, 524, 555, 572, 612, 636, 655, 668, 677, 680, 695, 701, 768, 778, 785, 794, 797, 820, 846, 851, 859, 862, 874, 881, 896, 936, 942, 966, 971, 983, 1002, 1006, 1012, 1024, 1033, 1069, 1072, 1090, 1104, 1114, 1125, 1125, 1144, 1164, 1169, 1184, 1198, 1222, 1232, 1239, 1248, 1268, 1277, 1286, 1289, 1296, 1300, 1311, 1321, 1338, 1345, 1350, 1360, 1370, 1373, 1379, 1393, 1398, 1407, 1419, 1419, 1451, 1453, 1457, 1461, 1467, 1471, 1475, 1479, 1481, 1488, 1497, 1498, 1499, 1502, 1530, 1575, 1598, 2858, 2882, 2982, 2992, 3000, 3010, 3022, 3022, 3024, 3026, 3027, 3045, 3058, 3067, 3070, 3079, 3088, 3099, 3101, 3104, 3107, 3109, 3116, 3125, 3128, 3177, 3208, 3489, 3509
Zero-point energy: 12.099 eV
Entropy at 298.15 K (vibrations below 60 cm^-1 counted as 60): 659.8 J/(mol K)
Rotational constants (GHz): 0.320, 0.203, 0.144

## C[Si](C)(C)[C@@H]1C[C@@H]2CN(C(=O)Oc3ccccc3)C[C@@H]2CCN1, C18H28N2O2Si

Harmonic vibrations (cm^-1): 12, 22, 32, 43, 51, 58, 81, 101, 120, 137, 141, 148, 149, 161, 171, 182, 187, 198, 222, 247, 256, 274, 285, 311, 317, 353, 380, 396, 418, 470, 495, 501, 530, 540, 611, 623, 627, 658, 678, 694, 698, 699, 716, 741, 756, 763, 768, 782, 792, 817, 839, 843, 856, 860, 867, 879, 879, 896, 920, 926, 975, 979, 985, 1000, 1014, 1020, 1044, 1046, 1062, 1086, 1096, 1099, 1111, 1116, 1164, 1171, 1179, 1186, 1200, 1209, 1226, 1241, 1249, 1258, 1267, 1288, 1288, 1293, 1296, 1318, 1319, 1323, 1340, 1349, 1350, 1363, 1372, 1389, 1399, 1408, 1416, 1444, 1457, 1461, 1461, 1469, 1472, 1478, 1479, 1488, 1490, 1502, 1518, 1526, 1532, 1534, 1644, 1649, 1789, 2891, 2928, 3012, 3020, 3023, 3026, 3027, 3028, 3028, 3031, 3053, 3067, 3068, 3077, 3099, 3100, 3104, 3106, 3109, 3110, 3112, 3115, 3185, 3193, 3204, 3212, 3226, 3522
Zero-point energy: 11.887 eV
Entropy at 298.15 K (vibrations below 60 cm^-1 counted as 60): 693.0 J/(mol K)
Rotational constants (GHz): 0.583, 0.086, 0.081

## C[Si](C)(C)[C@@H]1C[C@H]2CN(C(=O)Oc3ccccc3)C[C@@H]2CCN1, C18H28N2O2Si

Harmonic vibrations (cm^-1): 12, 24, 30, 41, 48, 67, 77, 86, 125, 135, 140, 143, 150, 159, 169, 177, 183, 191, 212, 222, 248, 276, 291, 300, 318, 354, 384, 387, 418, 445, 484, 498, 509, 542, 609, 615, 627, 632, 677, 692, 699, 699, 701, 729, 734, 760, 768, 774, 785, 803, 838, 844, 850, 860, 865, 879, 889, 908, 921, 925, 962, 966, 979, 1000, 1020, 1025, 1040, 1045, 1082, 1086, 1097, 1102, 1110, 1130, 1149, 1171, 1179, 1186, 1189, 1208, 1225, 1244, 1255, 1260, 1272, 1282, 1284, 1291, 1303, 1309, 1323, 1327, 1348, 1349, 1360, 1363, 1375, 1393, 1396, 1404, 1413, 1443, 1457, 1462, 1463, 1468, 1473, 1476, 1480, 1489, 1490, 1492, 1498, 1526, 1532, 1534, 1643, 1649, 1788, 2999, 3002, 3006, 3009, 3016, 3023, 3024, 3025, 3025, 3027, 3028, 3048, 3051, 3074, 3101, 3102, 3104, 3105, 3108, 3109, 3112, 3120, 3185, 3194, 3204, 3212, 3229, 3526
Zero-point energy: 11.875 eV
Entropy at 298.15 K (vibrations below 60 cm^-1 counted as 60): 698.0 J/(mol K)
Rotational constants (GHz): 0.559, 0.086, 0.077